**Calculated enthalpies of isomers (isolated molecules, 298.15 K)**

C5H5BrO3 (±0.8 kJ/mol)

isomer,enthalpy above the lowest of these (kJ/mol)
O=C(O)CC(=O)/C=C/Br,0
O=C(O)CC(=O)/C=C\Br,9

C18H31NO3 (±4 kJ/mol)

isomer,enthalpy above the lowest of these (kJ/mol)
CCC(=O)CC(C)(C)[C@@H](C(C)=O)N1CC[C@]2(C(C)(C)C)O[C@H]12,45
C1CNCC[C@@H](CO[C@H]2C[C@@H]3OC[C@@H]3C[C@@H]3CCCO[C@@H]32)C1,151
CC(=O)[C@@H]1CCCC[C@H](CCC[C@@H]2CCNC[C@@H]2C(C)=O)O1,0

C15H18ClN (±1.1 kJ/mol)

isomer,enthalpy above the lowest of these (kJ/mol)
C=C[C@@H](N/C=C/C1CCC1)c1ccc(Cl)cc1,0
C=C[C@@H](N/C=C\C1CCC1)c1ccc(Cl)cc1,1

C4H8FNO (±0.7 kJ/mol)

isomer,enthalpy above the lowest of these (kJ/mol)
CO/C(C)=N/CF,0
CO/C(C)=N\CF,16

C15H17N5 (±4 kJ/mol)

isomer,enthalpy above the lowest of these (kJ/mol)
NCc1cncc2c1[C@@H](/N=N/c1ccccn1)CCC2,0
c1ccc(/N=N/[C@@H]2CCCCc3ncnnc3C2)cc1,83
Cc1ccc(/N=C/c2cncnc2)c(N(C)[C@@H]2CN2)c1,74

C17H13ClN4O2 (±4 kJ/mol)

isomer,enthalpy above the lowest of these (kJ/mol)
O=C(O[C@@H]1CCc2ncc3nncnc3c2C1)c1cccc(Cl)c1,0
C#Cc1ncc(Oc2ccnc(Cl)c2)c(N(C)c2cc(C)co2)n1,255

C6H10N2O4 (±2 kJ/mol)

isomer,enthalpy above the lowest of these (kJ/mol)
COC(=O)C/C(=N/O)NC(C)=O,247
CO[C@@H]1N[C@H]1C(=O)OC/C=N/O,482
CC(=O)N[C@@H](CC(N)=O)C(=O)O,0
CC(=O)N[C@@H](CCC(=O)O)N=O,290
CC(=O)N1CCO[C@@H]([N+](=O)[O-])C1,445
CC(=O)N[C@@H](COC(C)=O)N=O,328

C10H21N5SSi (±1.1 kJ/mol)

isomer,enthalpy above the lowest of these (kJ/mol)
CSC[Si@@](C)(CCn1ncnn1)[C@H]1CCNC1,0
CSC[Si@@](C)(CCn1ncnn1)[C@@H]1CCNC1,0